Computed conformers of N#CC/C=C/C=N/Br (gas phase, atoms numbered as in the SMILES, hydrogens last, ±0.4 kJ/mol)

conformer: shape | relative energy (kJ/mol)
1: C2-C3-C4-C5 0°; C4-C5-C6-N7 -180° | 0.0
2: C2-C3-C4-C5 -124°; C4-C5-C6-N7 -180° | 2.4
3: C2-C3-C4-C5 0°; C4-C5-C6-N7 2° | 8.3
4: C2-C3-C4-C5 -123°; C4-C5-C6-N7 22° | 14.0